# Computed conformers of Oc1cc2ccc(Cl)cc2o1 (gas phase, atoms numbered as in the SMILES, hydrogens last, machine-learned potential, ±0.004 eV)

conformer: shape; relative energy (eV)
1: H12-O1-C2-C3 179°; 0.000
2: H12-O1-C2-C3 0°; 0.040